# Bond lengths and angles of C=CCC/C(=N\CS(C)(=O)=O)OC (calculated, isolated molecules, atoms numbered as in the SMILES, hydrogens last)

bond	length (Å)
C1=C2	1.332
C2-C3	1.495
C3-C4	1.535
C4-C5	1.500
C5=N6	1.276
N6-C7	1.433
C7-S8	1.792
S8-C9	1.764
S8=O10	1.437
S8=O11	1.434
C5-O12	1.341
O12-C13	1.426
C1-H14	1.080
C1-H15	1.082
C2-H16	1.085
C3-H17	1.091
C3-H18	1.089
C4-H19	1.086
C4-H20	1.091
C7-H21	1.093
C7-H22	1.089
C9-H23	1.087
C9-H24	1.086
C9-H25	1.086
C13-H26	1.084
C13-H27	1.087
C13-H28	1.087

angle	value (degrees)
C1-C2-C3	124.4
C2-C3-C4	110.8
C3-C4-C5	111.7
C4-C5-N6	130.6
C4-C5-O12	110.1
N6-C5-O12	119.2
C5-N6-C7	119.7
N6-C7-S8	112.0
C7-S8-C9	103.6
C7-S8-O10	107.9
C7-S8-O11	107.2
C9-S8-O10	108.0
C9-S8-O11	108.9
O10-S8-O11	120.0